Distorted molecules: computed positions (Å), relaxed positions (Å), forces (eV/Å, ±0.009) and work on the way back, half of force times distance (eV); atoms in the order of the SMILES, hydrogens last

NC(=O)C[C@H](CC=O)c1ccc(F)cc1

atom x y z x0 y0 z0 Fx Fy Fz work
N1 -2.047 0.758 -1.768 -2.177 0.833 -1.756 -0.607 6.089 -1.215 0.261
C2 -1.959 0.974 -0.357 -1.884 1.053 -0.449 2.421 5.839 -6.184 0.606
O3 -1.573 2.075 0.033 -1.726 2.180 -0.006 -1.396 0.407 0.056 0.127
C4 -1.811 -0.129 0.367 -1.781 -0.182 0.418 0.579 -7.470 4.120 0.312
C5 -0.235 -0.368 1.059 -0.372 -0.374 1.021 -3.965 4.624 -3.022 0.315
C6 0.006 0.861 2.026 -0.024 0.704 2.043 3.127 -11.296 4.080 0.875
C7 -0.791 0.648 3.376 -0.818 0.606 3.313 -2.751 -6.342 -4.433 0.310
O8 -1.625 -0.293 3.626 -1.608 -0.272 3.565 3.113 3.044 -1.230 0.096
C9 0.619 -0.446 -0.157 0.667 -0.499 -0.069 2.544 -3.309 1.671 0.222
C10 1.234 0.679 -0.659 1.214 0.622 -0.698 0.015 -2.709 -1.825 0.113
C11 2.147 0.508 -1.710 2.134 0.487 -1.731 -2.337 0.170 2.200 -0.010
C12 2.440 -0.697 -2.199 2.504 -0.785 -2.127 4.425 4.409 -3.363 -0.173
F13 3.442 -0.888 -3.086 3.396 -0.921 -3.124 -0.080 0.650 -0.648 0.003
C14 1.972 -1.733 -1.687 1.990 -1.920 -1.531 -2.187 -12.690 4.231 1.497
C15 1.183 -1.799 -0.561 1.070 -1.763 -0.500 -2.292 6.375 -0.323 0.234
H16 -2.181 -0.081 -2.230 -2.146 -0.089 -2.144 -0.487 -1.913 -0.398 -0.018
H17 -2.149 1.695 -2.531 -2.165 1.623 -2.377 0.500 -3.693 3.579 0.405
H18 -2.571 -0.200 1.157 -2.503 -0.083 1.227 0.449 0.007 0.118 0.020
H19 -1.962 -1.006 -0.297 -2.039 -1.072 -0.155 0.030 0.177 0.665 0.040
H20 -0.422 -1.268 1.486 -0.410 -1.324 1.556 0.031 -2.465 1.794 0.132
H21 -0.175 1.699 1.639 -0.174 1.708 1.641 -0.893 6.727 -3.054 0.027
H22 1.153 0.495 2.177 1.032 0.636 2.326 -2.113 2.132 0.506 0.316
H23 -0.658 1.331 4.052 -0.627 1.409 4.048 0.843 4.047 4.086 0.163
H24 0.781 1.588 -0.483 0.913 1.615 -0.391 -0.261 2.125 0.647 0.041
H25 2.433 1.370 -2.093 2.564 1.347 -2.223 1.972 3.527 -2.111 0.226
H26 2.329 -2.891 -1.876 2.311 -2.895 -1.864 -0.405 3.298 -0.538 -0.006
H27 0.724 -2.623 -0.137 0.663 -2.643 -0.017 -0.274 -1.761 0.595 0.062

Sum of the work: 6.194 eV. Energy above the relaxed shape: 6.204 eV

C=CCCOC(=O)OCCF

atom x y z x0 y0 z0 Fx Fy Fz work
C1 -2.147 0.195 2.066 -2.147 0.195 2.066 0.102 0.135 0.172 0.000
C2 -2.180 0.869 0.918 -2.180 0.869 0.918 -0.692 -1.379 -0.302 0.000
C3 -2.749 0.183 -0.345 -2.698 0.302 -0.366 3.417 9.073 -1.672 0.645
C4 -1.629 0.208 -1.441 -1.629 0.208 -1.441 -0.873 -1.003 0.542 0.000
O5 -0.602 -0.713 -1.037 -0.602 -0.713 -1.037 0.259 0.011 -0.075 0.000
C6 0.483 -0.168 -0.496 0.483 -0.168 -0.496 -0.082 -0.043 -0.037 0.000
O7 0.721 1.008 -0.387 0.721 1.008 -0.387 0.013 0.032 -0.010 0.000
O8 1.281 -1.160 -0.101 1.281 -1.160 -0.101 0.010 -0.024 0.012 0.000
C9 2.503 -0.733 0.509 2.503 -0.733 0.509 0.008 0.004 0.013 0.000
C10 3.530 -0.319 -0.507 3.530 -0.319 -0.507 0.014 0.021 -0.004 0.000
F11 3.944 -1.419 -1.239 3.944 -1.419 -1.239 -0.002 -0.007 -0.002 0.000
H12 -2.513 -0.822 2.128 -2.513 -0.822 2.128 0.012 0.027 0.024 0.000
H13 -1.757 0.641 2.970 -1.757 0.641 2.970 0.020 -0.018 0.055 0.000
H14 -1.792 1.881 0.880 -1.792 1.881 0.880 -0.120 -0.104 -0.320 0.000
H15 -3.119 -0.689 -0.191 -3.119 -0.689 -0.191 -2.299 -5.546 0.980 0.000
H16 -3.497 0.935 -0.761 -3.497 0.935 -0.761 0.375 -1.235 0.454 0.000
H17 -2.037 -0.208 -2.358 -2.037 -0.208 -2.358 0.115 -0.003 -0.123 0.000
H18 -1.179 1.177 -1.642 -1.179 1.177 -1.642 -0.270 0.073 0.291 0.000
H19 2.854 -1.598 1.063 2.854 -1.598 1.063 -0.001 -0.003 0.006 0.000
H20 2.306 0.095 1.187 2.306 0.095 1.187 0.007 -0.003 -0.006 0.000
H21 4.401 0.094 0.003 4.401 0.094 0.003 -0.016 -0.006 -0.004 0.000
H22 3.127 0.419 -1.197 3.127 0.419 -1.197 0.003 -0.003 0.004 0.000

Sum of the work: 0.645 eV. Energy above the relaxed shape: 0.586 eV

C=C(C)CCCC(=O)O

atom x y z x0 y0 z0 Fx Fy Fz work
C1 1.351 -1.125 1.291 1.351 -1.125 1.291 0.105 0.234 0.068 0.000
C2 0.880 -1.165 0.042 0.880 -1.165 0.042 -0.200 -1.371 0.540 0.000
C3 0.263 -2.505 -0.444 0.258 -2.406 -0.529 -0.550 7.244 -6.620 0.641
C4 0.938 0.038 -0.859 0.938 0.038 -0.859 -0.173 -0.340 -0.173 0.000
C5 -0.444 0.578 -1.243 -0.444 0.578 -1.243 -0.014 0.005 -0.011 0.000
C6 -1.298 0.942 -0.040 -1.298 0.942 -0.040 -0.025 0.001 0.021 0.000
C7 -0.764 2.122 0.724 -0.764 2.122 0.724 -0.028 -0.025 0.045 0.000
O8 0.085 2.886 0.347 0.085 2.886 0.347 0.038 0.024 -0.023 0.000
O9 -1.376 2.258 1.920 -1.376 2.258 1.920 -0.014 -0.025 -0.027 0.000
H10 1.800 -0.225 1.690 1.800 -0.225 1.690 0.014 0.008 0.045 0.000
H11 1.307 -1.991 1.937 1.307 -1.991 1.937 0.012 0.019 0.012 0.000
H12 0.769 -2.703 -1.446 0.769 -2.703 -1.446 -0.439 -0.321 1.290 0.000
H13 -0.788 -2.239 -0.791 -0.788 -2.239 -0.791 0.946 -0.727 0.702 0.000
H14 0.303 -3.232 0.176 0.303 -3.232 0.176 0.292 -4.708 4.100 0.000
H15 1.508 0.830 -0.375 1.508 0.830 -0.375 0.003 -0.055 0.051 0.000
H16 1.468 -0.228 -1.777 1.468 -0.228 -1.777 -0.001 0.021 -0.008 0.000
H17 -0.982 -0.161 -1.838 -0.982 -0.161 -1.838 0.007 -0.009 0.004 0.000
H18 -0.313 1.459 -1.870 -0.313 1.459 -1.870 -0.001 0.005 -0.008 0.000
H19 -2.314 1.206 -0.344 -2.314 1.206 -0.344 0.014 -0.004 -0.007 0.000
H20 -1.391 0.108 0.657 -1.391 0.108 0.657 0.001 0.005 -0.007 0.000
H21 -0.997 3.046 2.328 -0.997 3.046 2.328 0.012 0.021 0.009 0.000

Sum of the work: 0.641 eV. Energy above the relaxed shape: 0.585 eV

CN(C)[C@H]1C[C@@H]1CC(=O)O

atom x y z x0 y0 z0 Fx Fy Fz work
C1 1.084 2.324 -1.284 1.062 2.340 -1.261 -3.013 1.274 -0.277 0.040
N2 0.399 1.556 -0.253 0.383 1.580 -0.228 -0.567 1.072 0.722 0.026
C3 -1.040 1.869 -0.162 -1.036 1.896 -0.198 0.712 0.928 -2.437 0.058
C4 0.583 0.180 -0.420 0.586 0.177 -0.408 0.909 -0.813 0.524 0.006
C5 1.873 -0.430 0.109 1.857 -0.414 0.127 -1.640 1.618 1.238 0.037
C6 0.531 -0.697 0.785 0.543 -0.690 0.810 0.408 0.541 0.862 0.015
C7 -0.036 -2.085 0.702 -0.047 -2.066 0.724 -0.275 0.776 -0.499 0.003
C8 -1.527 -2.054 0.888 -1.540 -2.075 0.915 -0.856 -1.635 0.778 0.033
O9 -2.232 -1.147 1.226 -2.229 -1.127 1.183 0.255 0.735 -0.268 0.013
O10 -2.072 -3.317 0.782 -2.047 -3.317 0.755 1.217 0.347 -0.491 0.022
H11 2.088 2.072 -1.277 2.124 2.101 -1.253 1.973 -0.272 0.016 0.032
H12 0.916 3.434 -1.091 0.942 3.405 -1.066 0.391 -1.423 -0.263 0.022
H13 0.654 2.085 -2.300 0.666 2.128 -2.266 0.338 0.259 0.576 0.017
H14 -1.524 1.283 0.576 -1.527 1.298 0.566 -0.304 -0.546 0.663 -0.007
H15 -1.516 1.665 -1.191 -1.526 1.691 -1.163 0.275 0.217 1.269 0.019
H16 -1.154 2.948 0.040 -1.166 2.953 0.032 -0.019 -0.504 0.002 -0.001
H17 0.207 -0.235 -1.329 0.191 -0.260 -1.329 -0.355 -0.472 -0.789 0.009
H18 2.322 -1.217 -0.380 2.318 -1.219 -0.428 0.817 -1.481 -1.098 0.026
H19 2.525 0.253 0.623 2.536 0.268 0.615 0.120 0.093 0.019 0.001
H20 0.350 -0.165 1.752 0.368 -0.158 1.733 0.197 -0.513 -1.024 0.010
H21 0.391 -2.712 1.476 0.379 -2.734 1.477 -0.010 -0.293 0.071 0.003
H22 0.180 -2.535 -0.274 0.166 -2.529 -0.241 -0.003 -0.050 0.230 0.004
H23 -3.012 -3.216 0.894 -2.998 -3.241 0.904 -0.572 0.144 0.176 -0.005

Sum of the work: 0.385 eV. Energy above the relaxed shape: 0.380 eV

CC(=O)N[C@H](O)[C@H](C)O

atom x y z x0 y0 z0 Fx Fy Fz work
C1 0.334 0.841 3.163 0.308 0.834 3.166 -1.089 0.302 0.920 0.014
C2 -0.127 -0.054 2.078 -0.120 -0.072 2.045 0.305 -1.681 -1.161 0.035
O3 -0.468 -1.242 2.243 -0.487 -1.223 2.242 0.191 1.502 0.107 0.012
N4 -0.080 0.469 0.822 -0.090 0.452 0.792 -1.181 -1.667 -0.779 0.032
C5 -0.386 -0.415 -0.336 -0.366 -0.416 -0.330 1.269 -0.296 1.372 0.017
O6 0.542 -1.505 -0.393 0.535 -1.498 -0.390 -0.602 0.134 0.653 0.004
C7 -0.215 0.370 -1.603 -0.209 0.381 -1.614 0.009 1.312 -0.473 0.010
C8 -0.484 -0.409 -2.849 -0.499 -0.458 -2.841 -1.802 -2.457 1.463 0.080
O9 1.105 0.936 -1.661 1.093 0.949 -1.658 -0.584 0.118 0.259 0.005
H10 0.569 1.845 2.818 0.552 1.838 2.829 0.034 -0.089 0.045 0.000
H11 -0.508 0.884 3.882 -0.499 0.884 3.894 0.487 0.185 -0.245 0.001
H12 1.160 0.400 3.694 1.172 0.394 3.659 0.344 -0.143 0.037 0.002
H13 0.468 1.250 0.596 0.480 1.262 0.608 0.737 1.094 -0.002 0.011
H14 -1.378 -0.806 -0.168 -1.388 -0.785 -0.225 -0.387 0.004 -0.215 0.008
H15 0.390 -1.986 0.449 0.409 -1.982 0.436 0.157 0.341 -0.585 0.006
H16 -0.894 1.233 -1.561 -0.893 1.229 -1.568 0.208 -0.136 0.081 0.000
H17 0.185 -1.248 -2.893 0.196 -1.293 -2.899 0.452 -0.431 0.017 0.012
H18 -0.382 0.112 -3.736 -0.398 0.153 -3.734 0.145 1.447 -1.509 0.027
H19 -1.514 -0.887 -2.819 -1.512 -0.860 -2.803 1.038 0.721 -0.024 0.011
H20 1.705 0.192 -1.641 1.713 0.215 -1.608 0.269 -0.263 0.039 -0.001

Sum of the work: 0.285 eV. Energy above the relaxed shape: 0.289 eV